Conformers of Cc1nncc2c(NN)cccc12 (computed, gas phase, atoms numbered as in the SMILES, hydrogens last, ±0.4 kJ/mol)

conformer: shape | relative energy (kJ/mol)
1: C6-C7-N8-N9 -165°; C7-N8-N9-H19 -81° | 0.00
2: C6-C7-N8-N9 -168°; C7-N8-N9-H19 -148° | 2.62
3: C6-C7-N8-N9 -68°; C7-N8-N9-H19 -25° | 10.88
4: C6-C7-N8-N9 -58°; C7-N8-N9-H19 156° | 11.70